Calculated conformers (isolated molecules, atoms numbered as in the SMILES, hydrogens last, from a machine-learned potential, ±0.4 kJ/mol)

**O=C(N[C@@H]1COCO[C@H]1O)N[C@H]1C[C@@H](OC(F)(F)F)C1**

conformer: shape | relative energy (kJ/mol)
1: O1-C2-N3-C4 14°; C2-N3-C4-C5 -168°; O8-C9-O10-H28 -68°; O1-C2-N11-C12 1°; C2-N11-C12-C13 149°; N3 on C4 axial; O10 on C9 axial | 0.0
2: O1-C2-N3-C4 -157°; C2-N3-C4-C5 -174°; O8-C9-O10-H28 -62°; O1-C2-N11-C12 -11°; C2-N11-C12-C13 170°; N3 on C4 axial; O10 on C9 axial | 10.6
3: O1-C2-N3-C4 13°; C2-N3-C4-C5 -73°; O8-C9-O10-H28 -56°; O1-C2-N11-C12 10°; C2-N11-C12-C13 83°; N3 on C4 equatorial; O10 on C9 equatorial | 11.3
4: O1-C2-N3-C4 -14°; C2-N3-C4-C5 67°; O8-C9-O10-H28 -65°; O1-C2-N11-C12 -9°; C2-N11-C12-C13 147°; N3 on C4 equatorial; O10 on C9 equatorial | 12.4
5: O1-C2-N3-C4 -13°; C2-N3-C4-C5 -77°; O8-C9-O10-H28 -62°; O1-C2-N11-C12 -9°; C2-N11-C12-C13 76°; N3 on C4 axial; O10 on C9 axial | 13.1

**C=C[C@@H](CN)OC/C=C/OC(C)=O**

1: C1-C2-C3-C4 -105°; C2-C3-C4-N5 65°; C3-C4-N5-H20 -59°; C2-C3-O6-C7 79°; C3-O6-C7-C8 74° | 0.0
2: C1-C2-C3-C4 -104°; C2-C3-C4-N5 66°; C3-C4-N5-H20 -59°; C2-C3-O6-C7 77°; C3-O6-C7-C8 72° | 0.0
3: C1-C2-C3-C4 120°; C2-C3-C4-N5 -177°; C3-C4-N5-H20 -61°; C2-C3-O6-C7 72°; C3-O6-C7-C8 175° | 0.5
4: C1-C2-C3-C4 120°; C2-C3-C4-N5 60°; C3-C4-N5-H20 63°; C2-C3-O6-C7 59°; C3-O6-C7-C8 62° | 7.0
5: C1-C2-C3-C4 109°; C2-C3-C4-N5 -65°; C3-C4-N5-H20 54°; C2-C3-O6-C7 63°; C3-O6-C7-C8 -99° | 9.0

**C=C[C@@H](CN)OC/C=C\OC(C)=O**

1: C1-C2-C3-C4 120°; C2-C3-C4-N5 -179°; C3-C4-N5-H20 -172°; C2-C3-O6-C7 59°; C3-O6-C7-C8 57° | 0.0
2: C1-C2-C3-C4 120°; C2-C3-C4-N5 -176°; C3-C4-N5-H20 -61°; C2-C3-O6-C7 81°; C3-O6-C7-C8 84° | 1.4
3: C1-C2-C3-C4 115°; C2-C3-C4-N5 63°; C3-C4-N5-H20 -67°; C2-C3-O6-C7 68°; C3-O6-C7-C8 177° | 2.1
4: C1-C2-C3-C4 -113°; C2-C3-C4-N5 -175°; C3-C4-N5-H20 177°; C2-C3-O6-C7 109°; C3-O6-C7-C8 -66° | 2.2
5: C1-C2-C3-C4 120°; C2-C3-C4-N5 -180°; C3-C4-N5-H20 65°; C2-C3-O6-C7 74°; C3-O6-C7-C8 81° | 2.6

**CCc1cccnc1CC**

1: C1-C2-C3-C4 91°; N7-C8-C9-C10 88° | 0.0
2: C1-C2-C3-C4 -88°; N7-C8-C9-C10 6° | 2.5
3: C1-C2-C3-C4 0°; N7-C8-C9-C10 0° | 3.2